Enthalpies of isomers (computed, gas phase, 298.15 K)

C10H12ClNO (±1 kJ/mol)

isomer                        enthalpy above the lowest of these (kJ/mol)
NC[C@@H](O)/C=C\c1ccc(Cl)cc1  8.1
NC[C@@H](O)/C=C/c1ccc(Cl)cc1  0.0

C10H16O (±2 kJ/mol)

isomer                       enthalpy above the lowest of these (kJ/mol)
CC(=O)CC/C=C/C1CCC1          12.5
C=CC[C@@H](C=O)/C=C/C(C)C    18.4
CC/C=C/[C@@H](C=O)C1CCC1     39.2
C=C/C=C/[C@@H](C=O)C(C)(C)C  0.0
CC(C)/C=C/[C@@H](C=O)C1CC1   45.9